## Deprotonation enthalpies of CC(C)(C)c1cnc(S)nc1 (computed, isolated molecules, 298.15 K, ±0.5 kcal/mol)

ion formed	atom	deprotonation enthalpy (kcal/mol)
CC(C)(C)c1cnc([S-])nc1	S	340.8